Proton affinities of O=S(=O)(O)OCc1cccs1, calculated (isolated molecules, 298.15 K, ±2 kJ/mol):

ion formed,atom,proton affinity (kJ/mol)
O=S(O)(=[OH+])OCc1cccs1,O,777.0
O=S(=O)(O)[OH+]Cc1cccs1,O,721.7
O=S(=O)([OH2+])OCc1cccs1,O,720.8